# Deprotonation enthalpies, calculated (gas phase, 298.15 K, ±1.9 kJ/mol)

## Nc1cnsc1B(O)O

ion formed,atom,deprotonation enthalpy (kJ/mol)
Nc1cnsc1B([O-])O,O,1414
[NH-]c1cnsc1B(O)O,N,1477

## Nc1cnsn1

ion formed,atom,deprotonation enthalpy (kJ/mol)
[NH-]c1cnsn1,N,1486